Calculated conformers (isolated molecules, atoms numbered as in the SMILES, hydrogens last, machine-learned potential, ±0.004 eV)

**Cc1cccc(OCS(C)(=O)=O)c1**

conformer: shape | ΔE (eV)
- 1: C5-C6-O7-C8 154°; C6-O7-C8-S9 100°; O7-C8-S9-C10 53° | 0.000
- 2: C5-C6-O7-C8 155°; C6-O7-C8-S9 100°; O7-C8-S9-C10 53° | 0.002
- 3: C5-C6-O7-C8 -25°; C6-O7-C8-S9 100°; O7-C8-S9-C10 53° | 0.007
- 4: C5-C6-O7-C8 -1°; C6-O7-C8-S9 -178°; O7-C8-S9-C10 -56° | 0.042
- 5: C5-C6-O7-C8 -178°; C6-O7-C8-S9 -180°; O7-C8-S9-C10 -56° | 0.045

**Cc1cccc(OCS)c1**

- 1: C5-C6-O7-C8 -2°; C6-O7-C8-S9 76°; O7-C8-S9-H19 74° | 0.000
- 2: C5-C6-O7-C8 -179°; C6-O7-C8-S9 -75°; O7-C8-S9-H19 -72° | 0.000
- 3: C5-C6-O7-C8 -172°; C6-O7-C8-S9 77°; O7-C8-S9-H19 -76° | 0.010
- 4: C5-C6-O7-C8 -178°; C6-O7-C8-S9 -180°; O7-C8-S9-H19 -72° | 0.051
- 5: C5-C6-O7-C8 -177°; C6-O7-C8-S9 180°; O7-C8-S9-H19 -71° | 0.052

**ClCOc1cccc(Br)c1**

- 1: Cl1-C2-O3-C4 79°; C2-O3-C4-C5 171° | 0.000
- 2: Cl1-C2-O3-C4 -78°; C2-O3-C4-C5 7° | 0.002
- 3: Cl1-C2-O3-C4 180°; C2-O3-C4-C5 -180° | 0.130
- 4: Cl1-C2-O3-C4 178°; C2-O3-C4-C5 0° | 0.138